## Computed enthalpies of isomers of C14H26N2O2S (isolated molecules, 298.15 K, from a machine-learned potential, ±1.2 kJ/mol)

isomer: enthalpy above the lowest of these (kJ/mol)
CC(=O)N[C@@H]1CC[C@@H]([C@@](C)(S)CC(C)C)[C@@H]1/C=N/O: 0.0
CC(=O)N[C@@H]1CC[C@@H]([C@@](C)(S)CC(C)C)[C@@H]1/C=N\O: 1.7
CC(=O)N[C@@H]1CC[C@H]([C@@](C)(S)CC(C)C)[C@@H]1/C=N/O: 6.0
CC(=O)N[C@@H]1CC[C@@H]([C@@](C)(S)CC(C)C)[C@H]1/C=N\O: 19.0